**Computed heats of reaction (isolated molecules, 298.15 K, from a machine-learned potential, ±0.03 eV)**

reaction	type	ΔH (eV)	Gibbs energy of reaction (eV)
CN(C)CNC(=O)OCS + ClCl → CN(CCl)CNC(=O)OCS + Cl	chlorination of a saturated carbon	-1.292	-1.294
CN(C)CNC(=O)OCS + O → CN(C)CNC(=O)O + OCS	hydrolysis of the C(=O)-O bond	0.155	0.067
CN(C)CNC(=O)OCS + ClCl → CN(C)CNC(=O)OC(S)Cl + Cl	chlorination of a saturated carbon	-1.118	-1.099
CN(C)CNC(=O)OCS + O → CN(C)CN + O=C(O)OCS	hydrolysis of the C(=O)-N bond	0.413	0.354
CCc1ccc2ccc(O)cc2n1 + C → CC + Cc1ccc2ccc(O)cc2n1	exchange of groups with methane	0.108	0.051
CCc1ccc2ccc(O)cc2n1 + ClCl → CCc1ccc2ccc(O)c(Cl)c2n1 + Cl	chlorination of the aromatic ring	-1.280	-1.248
CCc1ccc2ccc(O)cc2n1 + ClCl → CC(Cl)c1ccc2ccc(O)cc2n1 + Cl	chlorination of a saturated carbon	-1.307	-1.267
CCc1ccc2ccc(O)cc2n1 + ClCl → CCc1nc2cc(O)ccc2cc1Cl + Cl	chlorination of the aromatic ring	-1.248	-1.218
CCc1ccc2ccc(O)cc2n1 + ClCl → Oc1ccc2ccc(CCCl)nc2c1 + Cl	chlorination of a saturated carbon	-1.259	-1.218
CCc1ccc2ccc(O)cc2n1 + O[N+](=O)[O-] → CCc1ccc2ccc(O)c([N+](=O)[O-])c2n1 + O	nitration of the aromatic ring with nitric acid	-1.181	-1.098
CCc1ccc2ccc(O)cc2n1 + O[N+](=O)[O-] → CCc1nc2cc(O)ccc2cc1[N+](=O)[O-] + O	nitration of the aromatic ring with nitric acid	-1.171	-1.094
CNC(=O)CC=O + OO → CNC(=O)CC(=O)O + O	oxidation of the C(=O)-H group with hydrogen peroxide	-3.838	-3.783
CNC(=O)CC=O + ClCl → O=CCC(=O)NCCl + Cl	chlorination of a saturated carbon	-1.266	-1.223
CNC(=O)CC=O + NO → CNC(=O)CC=NO + O	oxime formation	-0.567	-0.492
CNC(=O)CC=O + C#N → CNC(=O)CC(O)C#N	addition of hydrogen cyanide to the carbonyl group	-0.682	-0.181
CNC(=O)CC=O + C → CCC=O + CNC=O	exchange of groups with methane	0.357	0.259
CNC(=O)CC=O + O → CNC(=O)CC(O)O	hydration of the carbonyl group	-0.447	0.070
CNC(=O)CC=O + C → C=O + CCC(=O)NC	exchange of groups with methane	0.480	0.412
CNC(=O)CC=O + ClCl → CNC(=O)C(Cl)C=O + Cl	chlorination of a saturated carbon	-1.093	-1.066
CSCNC(=O)CCN + C → CCCN + CSCNC=O	exchange of groups with methane	0.501	0.377
CSCNC(=O)CCN + ClCl → CSC(Cl)NC(=O)CCN + Cl	chlorination of a saturated carbon	-1.247	-1.221
CSCNC(=O)CCN + O → CSCN + NCCC(=O)O	hydrolysis of the C(=O)-N bond	0.282	0.201
CSCNC(=O)CCN + ClCl → CSCNC(=O)CC(N)Cl + Cl	chlorination of a saturated carbon	-1.543	-1.496
CSCNC(=O)CCN + C → CCC(=O)NCSC + CN	exchange of groups with methane	0.309	0.187
CSCNC(=O)CCN + OO → CS(=O)CNC(=O)CCN + O	oxidation of the sulfur atom with hydrogen peroxide	-2.298	-2.217
CC#CC1CC1c1ccc(C#N)cc1 + [H][H] → CC#CCCCc1ccc(C#N)cc1	opening of the three-membered ring with hydrogen	-1.532	-1.184
CC#CC1CC1c1ccc(C#N)cc1 + ClCl → CC#CC1CC1c1ccc(C#N)c(Cl)c1 + Cl	chlorination of the aromatic ring	-1.196	-1.163
CC#CC1CC1c1ccc(C#N)cc1 + O[N+](=O)[O-] → CC#CC1CC1c1ccc(C#N)cc1[N+](=O)[O-] + O	nitration of the aromatic ring with nitric acid	-1.177	-1.089
CC#CC1CC1c1ccc(C#N)cc1 + [H][H] → CC#CC(C)Cc1ccc(C#N)cc1	opening of the three-membered ring with hydrogen	-1.555	-1.219
CC#CC1CC1c1ccc(C#N)cc1 + O[N+](=O)[O-] → CC#CC1CC1c1ccc(C#N)c([N+](=O)[O-])c1 + O	nitration of the aromatic ring with nitric acid	-1.058	-0.990
CC#CC1CC1c1ccc(C#N)cc1 + ClCl → CC#CC1CC1c1ccc(C#N)cc1Cl + Cl	chlorination of the aromatic ring	-1.257	-1.219
CC#CC1CC1c1ccc(C#N)cc1 + ClCl → CC#CC1C(Cl)C1c1ccc(C#N)cc1 + Cl	chlorination of a saturated carbon	-1.190	-1.174
CC#CC1CC1c1ccc(C#N)cc1 + [H][H] → CC=CC1CC1c1ccc(C#N)cc1	hydrogenation of the C#C bond to C=C	-1.710	-1.296
C#Cc1cc2ccc(Cl)cc2o1 + ClCl → C#Cc1cc2c(Cl)cc(Cl)cc2o1 + Cl	chlorination of the aromatic ring	-1.245	-1.225
C#Cc1cc2ccc(Cl)cc2o1 + O[N+](=O)[O-] → C#Cc1cc2ccc(Cl)c([N+](=O)[O-])c2o1 + O	nitration of the aromatic ring with nitric acid	-0.834	-0.789
C#Cc1cc2ccc(Cl)cc2o1 + ClCl → C#Cc1cc2ccc(Cl)c(Cl)c2o1 + Cl	chlorination of the aromatic ring	-1.106	-1.082
C#Cc1cc2ccc(Cl)cc2o1 + [H][H] → C=Cc1cc2ccc(Cl)cc2o1	hydrogenation of the C#C bond to C=C	-1.958	-1.567
C#Cc1cc2ccc(Cl)cc2o1 + C → C#C + Cc1cc2ccc(Cl)cc2o1	exchange of groups with methane	0.173	0.165
C#Cc1cc2ccc(Cl)cc2o1 + O[N+](=O)[O-] → C#Cc1oc2cc(Cl)ccc2c1[N+](=O)[O-] + O	nitration of the aromatic ring with nitric acid	-1.072	-1.015